Reaction thermochemistry (computed, isolated molecules, 298.15 K, machine-learned potential, ±2 kJ/mol)

reaction: ΔH (kJ/mol) | Gibbs energy of reaction (kJ/mol)
- CSC(N)(O)CO + chlorine, ClCl → CSC(N)(O)C(O)Cl + hydrogen chloride, Cl: -130.6 | -127.4
- CSC(N)(O)CO + methane, C → methanol, CO + CSC(C)(N)O: 34.6 | 24.3
- CSCC(N)(O)P(C)C + chlorine, ClCl → CSC(Cl)C(N)(O)P(C)C + hydrogen chloride, Cl: -113.3 | -109.1
- CSCC(N)(O)P(C)C + hydrogen peroxide, OO → CP(C)C(N)(O)CS(C)=O + water, O: -222.0 | -214.0
- N#CCC(N)(O)Br + methane, C → acetonitrile, CC#N + CC(N)(O)Br: -6.1 | -11.7
- N#CCC(N)(O)Br → N#CC=C(N)Br + water, O: 47.4 | -0.6
- N#CCC(N)(O)C1CO1 + water, O → N#CCC(N)(O)C(O)CO: -95.4 | -48.7
- N#CCC(N)(O)C1CO1 + methane, C → acetonitrile, CC#N + CC(N)(O)C1CO1: 3.5 | -2.1
- N#CCCC(N)(O)O + methane, C → acetonitrile, CC#N + CCC(N)(O)O: 12.2 | 5.5
- N#CCCC(N)(O)O + chlorine, ClCl → N#CC(Cl)CC(N)(O)O + hydrogen chloride, Cl: -97.8 | -95.2
- NC(O)(Br)CBr → NC(Br)=CBr + water, O: 69.4 | 20.9
- NC(O)(Br)CBr + methane, C → bromoethane, CCBr + NC(O)Br: 21.7 | 10.6
- NC(O)(CCl)CCO + methane, C → chloroethane, CCCl + NC(O)CCO: 28.1 | 17.2
- NC(O)(CCl)CCO + methane, C → 1-propanol, CCCO + NC(O)CCl: 36.2 | 23.4
- NC(O)(Cl)C[SiH3] + chlorine, ClCl → NC(O)(Cl)C([SiH3])Cl + hydrogen chloride, Cl: -110.6 | -106.9
- NC(O)(Cl)C[SiH3] + water, O → NC(O)(O)C[SiH3] + hydrogen chloride, Cl: -7.0 | -2.7
- NC(O)(F)CCO → NC(O)(F)CC=O + hydrogen, [H][H]: 84.4 | 46.8
- NC(O)(F)CCO → C=CC(N)(O)F + water, O: 56.1 | 7.3
- NC(O)(S)CC(F)(F)F + methane, C → CCC(N)(O)S + fluoroform, FC(F)F: 21.0 | 12.9
- NC(O)(S)CC(F)(F)F + chlorine, ClCl → NC(O)(S)C(Cl)C(F)(F)F + hydrogen chloride, Cl: -94.4 | -90.8
- NC(O)(S)CC=O + hydroxylamine, NO → NC(O)(S)CC=NO + water, O: -54.6 | -49.7
- NC(O)(S)CC=O + hydrogen, [H][H] → NC(O)(S)CCO: -72.8 | -36.8
- NC(O)(S)CF + chlorine, ClCl → NC(O)(S)C(F)Cl + hydrogen chloride, Cl: -121.6 | -118.4
- NC(O)(S)CF + methane, C → CC(N)(O)S + fluoromethane, CF: 21.5 | 15.4